Effects of one substituent (calculated, isolated molecules, 298.15 K, machine-learned potential, ±2 kJ/mol)

Bond dissociation enthalpy:

substituent: molecule, product, bond dissociation enthalpy (kJ/mol)
4-chlorophenyl: O=C(NCF)Nc1ccc(Cl)cc1, O=C([N]CF)Nc1ccc(Cl)cc1 + [H], 431
4-(trifluoromethyl)phenyl: O=C(NCF)Nc1ccc(C(F)(F)F)cc1, O=C([N]CF)Nc1ccc(C(F)(F)F)cc1 + [H], 434
aminomethyl: NCNC(=O)NCF, NCNC(=O)[N]CF + [H], 436
benzyl: O=C(NCF)NCc1ccccc1, O=C([N]CF)NCc1ccccc1 + [H], 437
allyl: C=CCNC(=O)NCF, C=CCNC(=O)[N]CF + [H], 438
propargyl: C#CCNC(=O)NCF, C#CCNC(=O)[N]CF + [H], 438
amino: NNC(=O)NCF, NNC(=O)[N]CF + [H], 442
chloromethyl: O=C(NCF)NCCl, O=C([N]CF)NCCl + [H], 443
H: NC(=O)NCF, NC(=O)[N]CF + [H], 443
fluoromethyl: O=C(NCF)NCF, O=C([N]CF)NCF + [H], 444
cyano: N#CNC(=O)NCF, N#CNC(=O)[N]CF + [H], 461
methoxycarbonyl: COC(=O)NC(=O)NCF, COC(=O)NC(=O)[N]CF + [H], 482

Hydrogenation of the C#C bond to C=C with [H][H]:

substituent: molecule, product, reaction enthalpy (kJ/mol)
chloro: OCC#CCl, OCC=CCl, -208
bromo: OCC#CBr, OCC=CBr, -205
cyanomethyl: N#CCC#CCO, N#CCC=CCO, -187
H: C#CCO (hydroxymethylacetylene), C=CCO, -177
methoxymethyl: COCC#CCO, COCC=CCO, -177
benzyl: OCC#CCc1ccccc1, OCC=CCc1ccccc1, -175
tert-butyl: CC(C)(C)C#CCO, CC(C)(C)C=CCO, -171